One bond to hydrogen stretched or pressed: calculated positions (Å) and forces (eV/Å, ±0.009); atoms in the order of the SMILES, hydrogens last

molecule,bond,relaxed length (Å),length (Å),"force on H, away from its neighbour (eV/Å)",energy above the relaxed shape (eV)
C/C(=C/c1ccc(F)cc1)N(C)C,C12–H22,1.097,1.207,-2.444,0.149
N#CCC[C@H](C=O)c1ccc(C#N)cc1,C9–H22,1.082,1.299,-4.185,0.554

**C/C(=C/c1ccc(F)cc1)N(C)C**

C1: at (-0.776, -2.441, -1.562); force (-0.002, 0.000, -0.031)
C2: at (-0.371, -1.282, -0.695); force (-0.055, 0.040, -0.064)
C3: at (-0.700, -0.025, -1.061); force (0.016, -0.043, 0.018)
C4: at (-0.510, 1.245, -0.355); force (0.001, 0.026, -0.006)
C5: at (-0.636, 2.432, -1.088); force (0.014, 0.020, 0.023)
C6: at (-0.508, 3.680, -0.491); force (-0.005, -0.030, -0.007)
C7: at (-0.264, 3.734, 0.868); force (-0.006, 0.010, -0.016)
F8: at (-0.135, 4.935, 1.460); force (-0.001, 0.005, 0.009)
C9: at (-0.150, 2.591, 1.637); force (0.011, -0.006, 0.018)
C10: at (-0.268, 1.352, 1.021); force (0.000, -0.012, 0.025)
N11: at (0.376, -1.562, 0.474); force (0.078, -0.231, 0.052)
C12: at (0.337, -2.927, 0.962); force (1.057, -1.240, -1.325)
C13: at (1.742, -1.055, 0.445); force (0.006, 0.026, -0.012)
H14: at (-1.459, -3.113, -1.043); force (0.004, -0.003, 0.001)
H15: at (0.090, -3.031, -1.864); force (-0.006, 0.003, 0.005)
H16: at (-1.279, -2.082, -2.457); force (0.009, 0.006, 0.015)
H17: at (-1.183, 0.070, -2.026); force (-0.006, -0.004, 0.001)
H18: at (-0.837, 2.376, -2.150); force (-0.007, -0.004, -0.024)
H19: at (-0.599, 4.593, -1.060); force (0.001, 0.005, 0.004)
H20: at (0.032, 2.677, 2.699); force (-0.007, 0.000, -0.017)
H21: at (-0.183, 0.451, 1.611); force (0.000, 0.007, -0.001)
H22: at (0.919, -3.709, 0.250); force (-1.174, 1.556, 1.475)
H23: at (0.811, -2.953, 1.943); force (0.061, -0.054, -0.078)
H24: at (-0.691, -3.259, 1.080); force (0.033, -0.062, -0.081)
H25: at (1.754, -0.017, 0.129); force (-0.004, 0.002, -0.003)
H26: at (2.376, -1.637, -0.237); force (-0.022, -0.015, 0.005)
H27: at (2.169, -1.115, 1.445); force (0.004, -0.004, 0.010)

**N#CCC[C@H](C=O)c1ccc(C#N)cc1**

N1: at (3.139, 0.855, 2.002); force (-0.058, 0.023, 0.004)
C2: at (2.031, 1.186, 1.992); force (0.076, -0.017, 0.004)
C3: at (0.627, 1.588, 1.896); force (-0.008, 0.019, 0.019)
C4: at (0.302, 2.171, 0.519); force (-0.014, 0.002, -0.010)
C5: at (0.692, 1.237, -0.623); force (-0.011, 0.029, -0.021)
C6: at (0.339, 1.837, -1.968); force (-0.021, 0.000, -0.013)
O7: at (-0.279, 2.863, -2.108); force (0.006, 0.000, 0.003)
C8: at (0.047, -0.126, -0.511); force (0.254, 0.059, 0.023)
C9: at (0.806, -1.253, -0.201); force (3.700, 0.318, 0.498)
C10: at (0.203, -2.497, -0.066); force (0.231, -0.020, 0.047)
C11: at (-1.174, -2.619, -0.244); force (-0.055, 0.041, -0.011)
C12: at (-1.804, -3.900, -0.100); force (0.044, 0.049, -0.003)
N13: at (-2.310, -4.934, 0.020); force (-0.024, -0.037, 0.000)
C14: at (-1.945, -1.497, -0.561); force (0.012, -0.018, -0.003)
C15: at (-1.332, -0.262, -0.693); force (0.003, -0.054, 0.017)
H16: at (0.419, 2.318, 2.677); force (-0.001, -0.014, -0.011)
H17: at (0.016, 0.708, 2.095); force (0.000, -0.005, 0.001)
H18: at (0.814, 3.123, 0.387); force (0.006, 0.006, -0.004)
H19: at (-0.766, 2.380, 0.472); force (0.007, 0.000, 0.010)
H20: at (1.777, 1.091, -0.624); force (-0.012, -0.018, 0.005)
H21: at (0.673, 1.253, -2.843); force (0.004, 0.003, 0.012)
H22: at (2.087, -1.136, -0.022); force (-4.131, -0.369, -0.563)
H23: at (0.792, -3.369, 0.179); force (-0.012, -0.004, -0.002)
H24: at (-3.010, -1.602, -0.704); force (-0.005, -0.002, 0.001)
H25: at (-1.930, 0.606, -0.942); force (0.009, 0.010, -0.001)